Reaction enthalpies from bond strengths, calculated (gas phase, 298.15 K, bond dissociation enthalpies in kJ/mol, machine-learned potential, ±2 kJ/mol)

COOCC(C)(C)C + chlorine (ClCl) -> hydrogen chloride (Cl) + COOCC(C)(C)CCl
Broken: H-C in COOCC(C)(C)C 429.7, Cl-Cl in chlorine (ClCl) 242.0
Formed: H-Cl in hydrogen chloride (Cl) 431.1, C-Cl in COOCC(C)(C)CCl 363.4
ΔH = 671.7 - 794.5 = -122.8 kJ/mol